Conformers, computed (gas phase, atoms numbered as in the SMILES, hydrogens last, ±0.004 eV)

O=C(C[N+](=O)[O-])NC[C@H]1CO1:

conformer: shape | energy above the lowest (eV)
1: O1-C2-C3-N4 -145°; C2-C3-N4-O5 -73°; O1-C2-N7-C8 1°; C2-N7-C8-C9 148°; N7-C8-C9-C10 -32°; hydrogen bond N7-H···O5 2.13 Å | 0.000
2: O1-C2-C3-N4 151°; C2-C3-N4-O5 -114°; O1-C2-N7-C8 -1°; C2-N7-C8-C9 -120°; N7-C8-C9-C10 -141°; hydrogen bond N7-H···O6 2.07 Å | 0.020
3: O1-C2-C3-N4 -73°; C2-C3-N4-O5 129°; O1-C2-N7-C8 8°; C2-N7-C8-C9 112°; N7-C8-C9-C10 -30° | 0.044
4: O1-C2-C3-N4 -50°; C2-C3-N4-O5 -64°; O1-C2-N7-C8 -5°; C2-N7-C8-C9 -96°; N7-C8-C9-C10 -140° | 0.134

COC(=O)/C=N/OC(=O)CCCO:

1: C1-O2-C3-O4 0°; O2-C3-C5-N6 0°; C5-N6-O7-C8 176°; N6-O7-C8-O9 -5°; O7-C8-C10-C11 157°; hydrogen bond O13-H···O9 1.91 Å | 0.000
2: C1-O2-C3-O4 0°; O2-C3-C5-N6 0°; C5-N6-O7-C8 -178°; N6-O7-C8-O9 2°; O7-C8-C10-C11 -176° | 0.007
3: C1-O2-C3-O4 0°; O2-C3-C5-N6 0°; C5-N6-O7-C8 180°; N6-O7-C8-O9 0°; O7-C8-C10-C11 -176° | 0.016
4: C1-O2-C3-O4 0°; O2-C3-C5-N6 -1°; C5-N6-O7-C8 179°; N6-O7-C8-O9 -179°; O7-C8-C10-C11 178° | 0.057
5: C1-O2-C3-O4 0°; O2-C3-C5-N6 1°; C5-N6-O7-C8 -178°; N6-O7-C8-O9 -1°; O7-C8-C10-C11 173° | 0.063